# Tautomeric equilibria (computed, gas phase, 298.15 K, from a machine-learned potential, ±0.6 kcal/mol)

{"tautomer_a": "CC#CC(O)C=C(O)CCC(=O)O", "tautomer_b": "CC#CC(O)CC(=O)CCC(=O)O", "delta_h_a_to_b_kcal_per_mol": -12.0, "delta_g_a_to_b_kcal_per_mol": -11.2}
{"tautomer_a": "CC#CC(O)CC(O)=CCC(=O)O", "tautomer_b": "CC#CC(O)CC(=O)CCC(=O)O", "delta_h_a_to_b_kcal_per_mol": -11.1, "delta_g_a_to_b_kcal_per_mol": -10.3}
{"tautomer_a": "CC#CC(O)CC(O)=CC=C(O)O", "tautomer_b": "CC#CC(O)CC(=O)CCC(=O)O", "delta_h_a_to_b_kcal_per_mol": -31.0, "delta_g_a_to_b_kcal_per_mol": -31.3}
{"tautomer_a": "CC#CC(O)C=C(O)CC=C(O)O", "tautomer_b": "CC#CC(O)CC(=O)CCC(=O)O", "delta_h_a_to_b_kcal_per_mol": -35.4, "delta_g_a_to_b_kcal_per_mol": -35.4}